Bond strengths (calculated, gas phase, 298.15 K, some bonds left out, from a machine-learned potential, ±2 kJ/mol)

**CC(=O)Oc1cc(OC(C)=O)c(N(C)C)o1**

bond  radicals formed                           bond dissociation enthalpy (kJ/mol)
C-O   C[C]=O + CC(=O)Oc1cc([O])oc1N(C)C         204
C-N   C[N]c1oc(OC(C)=O)cc1OC(C)=O + [CH3]       246
C-O   CC(=O)Oc1cc([O])c(N(C)C)o1 + C[C]=O       247
C-H   [CH2]N(C)c1oc(OC(C)=O)cc1OC(C)=O + [H]    395
C-C   CC(=O)Oc1cc(O[C]=O)c(N(C)C)o1 + [CH3]     400
C-C   [CH3] + CC(=O)Oc1cc(O[C]=O)oc1N(C)C       402
C-H   [CH2]C(=O)Oc1cc(OC(C)=O)c(N(C)C)o1 + [H]  410
C-H   [CH2]C(=O)Oc1cc(OC(C)=O)oc1N(C)C + [H]    413
C-O   CC(=O)Oc1c[c]c(N(C)C)o1 + CC([O])=O       428
C-N   CC(=O)Oc1[c]oc(OC(C)=O)c1 + C[N]C         436
C-O   CC([O])=O + CC(=O)Oc1c[c]oc1N(C)C         438
C-H   CC(=O)Oc1[c]c(OC(C)=O)c(N(C)C)o1 + [H]    510

**ClC1CCN(Br)C1**

bond  radicals formed         bond dissociation enthalpy (kJ/mol)
Br-N  ClC1CC[N]C1 + [Br]      184
C-Cl  [Cl] + BrN1C[CH]CC1     344
C-H   Cl[C]1CCN(Br)C1 + [H]   402
C-H   ClC1[CH]CN(Br)C1 + [H]  410